## Calculated conformers (gas phase, atoms numbered as in the SMILES, hydrogens last, from a machine-learned potential, ±0.1 kcal/mol)

### CCO[C@]1(P(C)C)C[C@@H](C)C[C@H]1/C=N/O

| conformer | shape | ΔE (kcal/mol) |
| --- | --- | --- |
| 1 | C1-C2-O3-C4 -161°; C2-O3-C4-P5 178°; O3-C4-P5-C6 -58°; C11-C12-C13-N14 -128°; C13-N14-O15-H37 -180° | 0.00 |
| 2 | C1-C2-O3-C4 -168°; C2-O3-C4-P5 97°; O3-C4-P5-C6 -47°; C11-C12-C13-N14 -121°; C13-N14-O15-H37 179° | 1.30 |
| 3 | C1-C2-O3-C4 160°; C2-O3-C4-P5 -72°; O3-C4-P5-C6 -164°; C11-C12-C13-N14 -127°; C13-N14-O15-H37 -179° | 1.39 |
| 4 | C1-C2-O3-C4 -128°; C2-O3-C4-P5 -80°; O3-C4-P5-C6 -52°; C11-C12-C13-N14 -125°; C13-N14-O15-H37 -179° | 1.42 |

### CCO[C@]1(P(C)C)CC[C@H]1NCc1ccc2nsnc2c1

| conformer | shape | ΔE (kcal/mol) |
| --- | --- | --- |
| 1 | C1-C2-O3-C4 -171°; C2-O3-C4-P5 -169°; O3-C4-P5-C6 -56°; C9-C10-N11-C12 -71°; C10-N11-C12-C13 -178° | 0.00 |
| 2 | C1-C2-O3-C4 -177°; C2-O3-C4-P5 -72°; O3-C4-P5-C6 -165°; C9-C10-N11-C12 -83°; C10-N11-C12-C13 -61° | 0.21 |
| 3 | C1-C2-O3-C4 -169°; C2-O3-C4-P5 -172°; O3-C4-P5-C6 -50°; C9-C10-N11-C12 -66°; C10-N11-C12-C13 176° | 0.92 |
| 4 | C1-C2-O3-C4 -179°; C2-O3-C4-P5 -72°; O3-C4-P5-C6 -165°; C9-C10-N11-C12 -76°; C10-N11-C12-C13 -59° | 0.98 |
| 5 | C1-C2-O3-C4 -121°; C2-O3-C4-P5 -92°; O3-C4-P5-C6 -54°; C9-C10-N11-C12 -83°; C10-N11-C12-C13 57° | 1.86 |

### CCO[C@]1(S(N)(=O)=O)[C@H]2CCN[C@]21/C=N\c1ccon1

| conformer | shape | ΔE (kcal/mol) |
| --- | --- | --- |
| 1 | C1-C2-O3-C4 -154°; C2-O3-C4-S5 -69°; O3-C4-S5-N6 69°; C4-S5-N6-H26 -162°; N12-C13-C14-N15 35°; hydrogen bond N6-H···N20 2.17 Å | 0.00 |
| 2 | C1-C2-O3-C4 -179°; C2-O3-C4-S5 81°; O3-C4-S5-N6 48°; C4-S5-N6-H26 96°; N12-C13-C14-N15 91° | 0.03 |
| 3 | C1-C2-O3-C4 -171°; C2-O3-C4-S5 85°; O3-C4-S5-N6 85°; C4-S5-N6-H26 -148°; N12-C13-C14-N15 -46° | 1.33 |
| 4 | C1-C2-O3-C4 -146°; C2-O3-C4-S5 -76°; O3-C4-S5-N6 -67°; C4-S5-N6-H26 -123°; N12-C13-C14-N15 32° | 1.55 |